Conformers (calculated, isolated molecules, atoms numbered as in the SMILES, hydrogens last, ±0.4 kJ/mol)

**CS/C=C\[C@H]1C[C@H]1Br**

conformer: shape | energy above the lowest (kJ/mol)
1: C1-S2-C3-C4 -155°; C3-C4-C5-C6 157° | 0.0
2: C1-S2-C3-C4 -179°; C3-C4-C5-C6 72° | 2.7

**CS/C=C\[C@H]1C[C@@H]1Br**

1: C1-S2-C3-C4 151°; C3-C4-C5-C6 136° | 0.0
2: C1-S2-C3-C4 177°; C3-C4-C5-C6 -128° | 2.6
3: C1-S2-C3-C4 -175°; C3-C4-C5-C6 56° | 3.3
4: C1-S2-C3-C4 178°; C3-C4-C5-C6 54° | 3.3

**C=C[C@H]1C[C@H](C)C[C@](N)(NN)N(C(F)F)[C@]1(OCC)C(F)(F)Cl**

1: C1-C2-C3-C4 89°; C7-C8-N9-H36 -46°; C7-C8-N10-N11 153°; C8-N10-N11-H39 98°; C8-N12-C13-F14 -64° | 0.0
2: C1-C2-C3-C4 9°; C7-C8-N9-H36 177°; C7-C8-N10-N11 175°; C8-N10-N11-H39 -82°; C8-N12-C13-F14 -62° | 16.8
3: C1-C2-C3-C4 116°; C7-C8-N9-H36 64°; C7-C8-N10-N11 -49°; C8-N10-N11-H39 -135°; C8-N12-C13-F14 43° | 23.8
4: C1-C2-C3-C4 109°; C7-C8-N9-H36 -56°; C7-C8-N10-N11 59°; C8-N10-N11-H39 -100°; C8-N12-C13-F14 -87° | 25.1
5: C1-C2-C3-C4 126°; C7-C8-N9-H36 -55°; C7-C8-N10-N11 61°; C8-N10-N11-H39 94°; C8-N12-C13-F14 -66° | 29.8

**C=C[C@H]1C[C@H](C)C[C@@](N)(NN)N(C(F)F)[C@]1(OCC)C(F)(F)Cl**

1: C1-C2-C3-C4 110°; C7-C8-N9-H36 55°; C7-C8-N10-N11 -168°; C8-N10-N11-H39 -96°; C8-N12-C13-F14 -73° | 0.0
2: C1-C2-C3-C4 -2°; C7-C8-N9-H36 52°; C7-C8-N10-N11 -158°; C8-N10-N11-H39 -128°; C8-N12-C13-F14 -72° | 24.1
3: C1-C2-C3-C4 101°; C7-C8-N9-H36 -51°; C7-C8-N10-N11 -176°; C8-N10-N11-H39 90°; C8-N12-C13-F14 -52° | 39.2
4: C1-C2-C3-C4 98°; C7-C8-N9-H36 -47°; C7-C8-N10-N11 -58°; C8-N10-N11-H39 95°; C8-N12-C13-F14 93°; hydrogen bond N10-H···O17 2.30 Å | 49.0
5: C1-C2-C3-C4 106°; C7-C8-N9-H36 41°; C7-C8-N10-N11 81°; C8-N10-N11-H39 39°; C8-N12-C13-F14 45° | 53.6

**CN(c1cnnnc1)[C@H]1CN[C@H]2[C@H]1NCN2Cc1ncncn1**

1: C1-N2-C3-C4 2°; C1-N2-C9-C10 -7°; C15-N16-C17-C18 -61°; N16-C17-C18-N19 -171° | 0.0
2: C1-N2-C3-C4 -167°; C1-N2-C9-C10 -35°; C15-N16-C17-C18 76°; N16-C17-C18-N19 164° | 6.2
3: C1-N2-C3-C4 -167°; C1-N2-C9-C10 -37°; C15-N16-C17-C18 -62°; N16-C17-C18-N19 -2° | 9.0
4: C1-N2-C3-C4 -7°; C1-N2-C9-C10 -99°; C15-N16-C17-C18 -61°; N16-C17-C18-N19 2° | 10.0
5: C1-N2-C3-C4 1°; C1-N2-C9-C10 -4°; C15-N16-C17-C18 73°; N16-C17-C18-N19 160° | 10.9

**CN(c1cnnnc1)[C@H]1CN[C@H]2[C@@H]1NCN2Cc1ncncn1**

1: C1-N2-C3-C4 -176°; C1-N2-C9-C10 -10°; C15-N16-C17-C18 79°; N16-C17-C18-N19 92° | 0.0
2: C1-N2-C3-C4 168°; C1-N2-C9-C10 -78°; C15-N16-C17-C18 162°; N16-C17-C18-N19 12°; hydrogen bond N11-H···N19 2.16 Å | 0.7
3: C1-N2-C3-C4 -14°; C1-N2-C9-C10 -77°; C15-N16-C17-C18 81°; N16-C17-C18-N19 -84° | 5.3
4: C1-N2-C3-C4 14°; C1-N2-C9-C10 -34°; C15-N16-C17-C18 72°; N16-C17-C18-N19 -92° | 10.9